## Reaction thermochemistry, computed (gas phase, 298.15 K, ±3 kJ/mol)

{"reaction": "C#CN1CCC(C#N)C1 + water, O ⇌ C#CN1CCC(C(N)=O)C1", "reaction_enthalpy_kj_per_mol": -81.0}
{"reaction": "C#CN1CCC(C#N)C1 + methane, C ⇌ C#CN1CCC(C)C1 + hydrogen cyanide, C#N", "reaction_enthalpy_kj_per_mol": 31.1}